**Isomers (computed, isolated molecules, 298.15 K, ±0.2 kcal/mol)**

C7H10N2O

isomer,ΔH relative to the lowest isomer listed (kcal/mol)
C/N=C(\CCC#N)C(C)=O,0.0
C/N=C(/CCC#N)C(C)=O,4.0

C7H12N2O3

isomer,ΔH relative to the lowest isomer listed (kcal/mol)
COC(=O)C/N=C/CNC(C)=O,0.0
COC(=O)C/N=C\CNC(C)=O,2.7

C10H14SSi

isomer,ΔH relative to the lowest isomer listed (kcal/mol)
[SiH3][C@H]1CCC=C[C@H]1c1cccs1,0.0
[SiH3][C@H]1CCC=C[C@@H]1c1cccs1,0.0

C15H20OSi

isomer,ΔH relative to the lowest isomer listed (kcal/mol)
C=C/C=C(\C(=O)c1ccc(C)cc1)[Si](C)(C)C,0.0
C=C/C=C(/C(=O)c1ccc(C)cc1)[Si](C)(C)C,1.3